Distorted molecules, calculated positions (Å) and forces (eV/Å, ±0.009). Atoms in the order of the SMILES, hydrogens last

## C=C[C@@H]1C(=O)N[C@@H]1C#CC

Energy above the relaxed shape: 0.28 eV

C1: at (1.47, -0.73, 2.46); force (-6.17, -2.13, -1.92)
C2: at (0.93, -0.76, 1.19); force (1.47, 0.35, 1.62)
C3: at (-0.42, -1.27, 0.82); force (0.12, 0.02, 0.31)
C4: at (-0.46, -2.34, -0.29); force (0.03, -0.04, -0.05)
O5: at (0.01, -3.44, -0.44); force (-0.01, 0.02, 0.01)
N6: at (-1.24, -1.55, -1.08); force (-0.02, 0.01, -0.01)
C7: at (-1.28, -0.41, -0.17); force (0.05, 0.03, -0.01)
C8: at (-0.68, 0.82, -0.69); force (-0.03, -0.05, 0.02)
C9: at (-0.19, 1.84, -1.11); force (0.03, 0.06, -0.03)
C10: at (0.40, 3.07, -1.62); force (-0.01, -0.03, 0.03)
H11: at (2.38, -0.41, 2.67); force (3.53, 1.26, 0.75)
H12: at (0.78, -1.12, 3.27); force (1.09, 0.52, -0.61)
H13: at (1.55, -0.40, 0.39); force (-0.07, 0.00, -0.15)
H14: at (-0.99, -1.57, 1.70); force (-0.02, -0.02, 0.01)
H15: at (-1.57, -1.66, -2.03); force (0.01, 0.00, 0.03)
H16: at (-2.28, -0.20, 0.21); force (-0.01, 0.00, 0.01)
H17: at (-0.31, 3.89, -1.59); force (0.00, 0.00, 0.00)
H18: at (1.27, 3.35, -1.02); force (0.00, 0.00, 0.00)
H19: at (0.73, 2.94, -2.65); force (0.01, 0.00, -0.01)

## C=CC[C@@H](O)/C=C/CC#N

Energy above the relaxed shape: 0.28 eV

C1: at (-3.13, 0.99, 1.91); force (-0.01, 0.00, 0.01)
C2: at (-1.81, 1.13, 1.78); force (0.02, 0.01, -0.02)
C3: at (-1.06, 0.88, 0.51); force (-0.04, 0.01, 0.08)
C4: at (-0.28, -0.43, 0.58); force (-0.19, -0.19, -1.13)
O5: at (-1.15, -1.53, 0.78); force (-0.08, -0.02, 0.13)
C6: at (0.42, -0.70, -0.76); force (4.54, 1.05, 4.88)
C7: at (1.79, -0.68, -0.78); force (-2.24, -0.18, -0.77)
C8: at (2.53, -0.91, -2.07); force (0.13, -0.01, -0.02)
C9: at (3.40, 0.22, -2.41); force (0.00, -0.05, -0.02)
N10: at (4.08, 1.11, -2.65); force (0.03, 0.05, -0.01)
H11: at (-3.75, 0.72, 1.06); force (0.00, 0.00, 0.00)
H12: at (-3.62, 1.15, 2.86); force (0.00, -0.01, -0.01)
H13: at (-1.22, 1.40, 2.65); force (-0.01, 0.00, 0.01)
H14: at (-0.35, 1.69, 0.31); force (0.00, 0.00, 0.00)
H15: at (-1.75, 0.82, -0.33); force (-0.01, 0.01, 0.00)
H16: at (0.44, -0.37, 1.41); force (0.13, -0.06, -0.25)
H17: at (-1.81, -1.26, 1.44); force (-0.03, -0.01, 0.03)
H18: at (-0.15, -0.87, -1.56); force (-2.05, -0.61, -2.97)
H19: at (2.40, -0.51, 0.10); force (-0.25, 0.01, 0.04)
H20: at (3.15, -1.81, -2.01); force (0.03, -0.01, -0.02)
H21: at (1.82, -1.06, -2.89); force (0.03, 0.00, 0.02)

## C#C[C@@H]1CC[C@H](c2ccc(C#N)cc2)C1

Energy above the relaxed shape: 1.05 eV

C1: at (0.00, 2.31, -2.82); force (-0.04, -0.12, -0.02)
C2: at (-0.26, 1.13, -2.78); force (0.25, -0.11, 0.30)
C3: at (-0.57, -0.30, -2.71); force (-1.60, -0.22, -0.85)
C4: at (-2.00, -0.52, -2.18); force (-0.71, 0.42, -0.27)
C5: at (-1.83, -0.31, -0.68); force (-0.41, 0.11, 0.25)
C6: at (-0.52, -1.06, -0.35); force (-1.62, -0.81, 0.53)
C7: at (0.19, -0.49, 0.85); force (0.28, 0.08, -0.30)
C8: at (0.33, -1.23, 2.02); force (-0.01, -0.01, -0.03)
C9: at (0.98, -0.71, 3.13); force (-0.04, 0.00, -0.03)
C10: at (1.51, 0.58, 3.07); force (0.01, -0.01, 0.00)
C11: at (2.20, 1.12, 4.21); force (0.01, 0.01, 0.02)
N12: at (2.75, 1.56, 5.13); force (-0.01, -0.01, -0.01)
C13: at (1.39, 1.33, 1.91); force (0.00, 0.03, -0.01)
C14: at (0.73, 0.80, 0.81); force (-0.01, 0.01, -0.03)
C15: at (0.11, -1.12, -1.69); force (7.35, 3.79, 1.06)
H16: at (0.22, 3.34, -2.87); force (0.00, 0.02, -0.01)
H17: at (-0.44, -0.73, -3.70); force (-0.06, 0.05, -0.01)
H18: at (-2.30, -1.55, -2.39); force (0.02, 0.00, -0.02)
H19: at (-2.72, 0.15, -2.64); force (-0.13, 0.00, 0.04)
H20: at (-2.67, -0.67, -0.09); force (-0.03, 0.05, -0.03)
H21: at (-1.71, 0.75, -0.47); force (0.00, 0.00, 0.00)
H22: at (-0.77, -2.09, -0.12); force (-0.23, 0.00, 0.41)
H23: at (-0.08, -2.23, 2.07); force (0.00, -0.01, 0.00)
H24: at (1.08, -1.29, 4.03); force (0.00, -0.01, 0.00)
H25: at (1.80, 2.33, 1.87); force (0.00, -0.02, 0.00)
H26: at (0.64, 1.39, -0.10); force (0.01, -0.02, 0.01)
H27: at (1.26, -0.53, -1.53); force (-2.75, -1.60, -0.42)
H28: at (0.50, -2.04, -2.00); force (-0.25, -1.63, -0.56)

## COC[C@@H](OC(C)=O)Oc1ccccc1

Energy above the relaxed shape: 5.00 eV

C1: at (3.11, -2.16, -0.33); force (3.91, 0.40, -5.00)
O2: at (2.74, -1.39, -1.46); force (-3.32, 0.82, -0.93)
C3: at (1.28, -1.43, -1.61); force (0.73, -0.07, 0.20)
C4: at (0.46, -0.60, -0.60); force (1.63, -0.04, -0.16)
O5: at (1.07, 0.79, -0.78); force (-4.08, -2.14, -3.53)
C6: at (1.79, 1.32, 0.10); force (0.99, -6.86, 7.44)
C7: at (2.20, 2.59, -0.21); force (-1.24, 6.35, -2.18)
O8: at (2.10, 0.64, 1.18); force (-0.86, 2.98, -3.49)
O9: at (-0.97, -0.77, -1.03); force (5.74, 0.93, 1.00)
C10: at (-1.76, -0.27, -0.07); force (0.67, 1.66, 0.45)
C11: at (-1.43, 0.47, 1.07); force (2.14, -1.22, 2.99)
C12: at (-2.52, 0.73, 1.99); force (12.18, 3.22, 4.58)
C13: at (-3.69, 0.74, 1.66); force (-9.84, -3.15, -4.83)
C14: at (-4.06, 0.00, 0.50); force (-0.99, 1.29, -3.81)
C15: at (-3.04, -0.35, -0.46); force (-5.46, -0.46, 1.35)
H16: at (2.82, -3.13, -0.48); force (-1.10, -2.50, 0.27)
H17: at (2.86, -1.67, 0.47); force (-1.38, 1.97, 4.69)
H18: at (4.19, -2.12, -0.52); force (-0.12, -0.38, 1.03)
H19: at (0.98, -1.14, -2.63); force (0.43, 0.29, 0.31)
H20: at (0.98, -2.47, -1.52); force (-0.26, -0.43, 0.18)
H21: at (0.71, -0.74, 0.52); force (-1.01, -0.44, -1.90)
H22: at (2.65, 3.11, 0.63); force (0.48, -0.15, -0.36)
H23: at (1.21, 3.25, -0.52); force (2.27, -1.63, 0.88)
H24: at (2.73, 2.56, -1.18); force (0.31, 0.26, 0.72)
H25: at (-0.32, 0.59, 1.56); force (-2.86, -0.33, -1.66)
H26: at (-2.26, 1.26, 3.02); force (-0.09, -1.27, -2.31)
H27: at (-4.48, 1.07, 2.22); force (-1.73, 0.93, 1.75)
H28: at (-5.14, 0.02, 0.03); force (2.24, -0.18, 1.51)
H29: at (-3.37, -0.74, -1.44); force (0.59, 0.14, 0.82)